Electron affinities of radicals, calculated (isolated molecules, 298.15 K, ±0.02 eV)

radical,anion,electron affinity (eV)
N#CCC1CCCC[N]1,N#CCC1CCCC[N-]1,1.436
N#C[CH]OC1CNCC1F,N#C[CH-]OC1CNCC1F,1.440
N#CCOC1C[N]CC1F,N#CCOC1C[N-]CC1F,1.477
N#C[CH]C1CCCCN1,N#C[CH-]C1CCCCN1,1.614
N#C[CH]Nc1ccn[nH]1,N#C[CH-]Nc1ccn[nH]1,1.763
N#C[CH]Oc1c(O)ncc2[nH]nnc12,N#C[CH-]Oc1c(O)ncc2[nH]nnc12,1.906
N#C[CH]OC(=O)c1csnc1C(=O)NC(N)=O,N#C[CH-]OC(=O)c1csnc1C(=O)NC(N)=O,2.201
N#CC[N]c1ccn[nH]1,N#CC[N-]c1ccn[nH]1,2.262
N#C[CH]Nc1nnns1,N#C[CH-]Nc1nnns1,2.374
N#CCNC1=CC=N[N]1,N#CCNc1ccn[n-]1,2.718
N#CCOc1c([O])ncc2[nH]nnc12,N#CCOc1c([O-])ncc2[nH]nnc12,3.005
N#CC[N]c1nnns1,N#CC[N-]c1nnns1,3.656
N#CCOC(=O)c1csnc1C(=O)NC([NH])=O,N#CCOC(=O)c1csnc1C(=O)NC([NH-])=O,3.712
N#CCOc1c(O)ncc2c1N=N[N]2,N#CCOc1c(O)ncc2[n-]nnc12,3.844
N#CCOC(=O)c1csnc1C(=O)[N]C(N)=O,N#CCOC(=O)c1csnc1C(=O)[N-]C(N)=O,4.111